Conformers of FCOCOCBr (calculated, isolated molecules, atoms numbered as in the SMILES, hydrogens last, from a machine-learned potential, ±0.1 kcal/mol):

conformer: shape | energy above the lowest (kcal/mol)
- 1: F1-C2-O3-C4 73°; C2-O3-C4-O5 74°; O3-C4-O5-C6 66°; C4-O5-C6-Br7 73° | 0.00
- 2: F1-C2-O3-C4 -88°; C2-O3-C4-O5 63°; O3-C4-O5-C6 61°; C4-O5-C6-Br7 72° | 0.30
- 3: F1-C2-O3-C4 -83°; C2-O3-C4-O5 116°; O3-C4-O5-C6 -69°; C4-O5-C6-Br7 -70° | 1.59
- 4: F1-C2-O3-C4 -74°; C2-O3-C4-O5 -75°; O3-C4-O5-C6 173°; C4-O5-C6-Br7 -75° | 2.32
- 5: F1-C2-O3-C4 71°; C2-O3-C4-O5 169°; O3-C4-O5-C6 67°; C4-O5-C6-Br7 73° | 2.51